## Conformers of O=N[C@H](S)CCCO, computed (gas phase, atoms numbered as in the SMILES, hydrogens last, from a machine-learned potential, ±0.4 kJ/mol)

conformer	shape	ΔE (kJ/mol)
1	O1-N2-C3-S4 -110°; N2-C3-S4-H10 71°; N2-C3-C5-C6 -60°; C3-C5-C6-C7 -57°; C5-C6-C7-O8 -53°	0.00
2	O1-N2-C3-S4 23°; N2-C3-S4-H10 -59°; N2-C3-C5-C6 -173°; C3-C5-C6-C7 55°; C5-C6-C7-O8 53°	2.48
3	O1-N2-C3-S4 -107°; N2-C3-S4-H10 68°; N2-C3-C5-C6 -177°; C3-C5-C6-C7 175°; C5-C6-C7-O8 61°	2.67
4	O1-N2-C3-S4 -109°; N2-C3-S4-H10 69°; N2-C3-C5-C6 -176°; C3-C5-C6-C7 175°; C5-C6-C7-O8 -60°	3.15
5	O1-N2-C3-S4 -107°; N2-C3-S4-H10 68°; N2-C3-C5-C6 -68°; C3-C5-C6-C7 -177°; C5-C6-C7-O8 -65°	4.57